Tautomeric equilibria (computed, isolated molecules, 298.15 K, ±0.5 kcal/mol):

tautomer A,tautomer B,ΔH (A to B) (kcal/mol),ΔG (A to B) (kcal/mol)
COC1C=C(O)N(C(N)=O)CC1,COC1CCN(C(N)=O)C(=O)C1,-19.0,-19.5
COC1C=C(O)N(C(=N)O)CC1,COC1CCN(C(N)=O)C(=O)C1,-35.6,-35.7
COC1CCN(C(=N)O)C(=O)C1,COC1CCN(C(N)=O)C(=O)C1,-14.0,-14.3
COC1C=C(O)N(C)CC1,COC1CCN(C)C(=O)C1,-22.1,-22.4
COC1C=C(O)N(C2CC2)CC1,COC1CCN(C2CC2)C(=O)C1,-20.4,-21.0
COC1C=C(O)N(C=O)CC1,COC1CCN(C=O)C(=O)C1,-14.6,-15.2
COC1C=C(O)N(CN)CC1,COC1CCN(CN)C(=O)C1,-22.7,-23.5
COC1C=C(O)N(Cc2ccccc2)CC1,COC1CCN(Cc2ccccc2)C(=O)C1,-22.7,-22.9